# Conformers (calculated, gas phase, atoms numbered as in the SMILES, hydrogens last, from a machine-learned potential, ±0.004 eV)

## CC(=O)O[C@@H](Cl)Cc1ccc(F)cc1

conformer: shape | energy above the lowest (eV)
1: C1-C2-O4-C5 -179°; C2-O4-C5-Cl6 89°; O4-C5-C7-C8 66°; C5-C7-C8-C9 84° | 0.000
2: C1-C2-O4-C5 -176°; C2-O4-C5-Cl6 83°; O4-C5-C7-C8 173°; C5-C7-C8-C9 98° | 0.028
3: C1-C2-O4-C5 -177°; C2-O4-C5-Cl6 151°; O4-C5-C7-C8 172°; C5-C7-C8-C9 -79° | 0.057
4: C1-C2-O4-C5 -178°; C2-O4-C5-Cl6 155°; O4-C5-C7-C8 -51°; C5-C7-C8-C9 89° | 0.085
5: C1-C2-O4-C5 179°; C2-O4-C5-Cl6 155°; O4-C5-C7-C8 -50°; C5-C7-C8-C9 91° | 0.086

## CC(=O)OC[C@@H](Cl)c1ccc(C)cc1

1: C1-C2-O4-C5 178°; C2-O4-C5-C6 -73°; O4-C5-C6-Cl7 -173°; C5-C6-C8-C9 110° | 0.000
2: C1-C2-O4-C5 -179°; C2-O4-C5-C6 76°; O4-C5-C6-Cl7 57°; C5-C6-C8-C9 105° | 0.001
3: C1-C2-O4-C5 -173°; C2-O4-C5-C6 114°; O4-C5-C6-Cl7 178°; C5-C6-C8-C9 -54° | 0.020
4: C1-C2-O4-C5 178°; C2-O4-C5-C6 -169°; O4-C5-C6-Cl7 64°; C5-C6-C8-C9 -63° | 0.041

## CC(=O)OC[C@@H](Cl)c1ccc(Cl)cc1

1: C1-C2-O4-C5 179°; C2-O4-C5-C6 -73°; O4-C5-C6-Cl7 -172°; C5-C6-C8-C9 112° | 0.000
2: C1-C2-O4-C5 -179°; C2-O4-C5-C6 76°; O4-C5-C6-Cl7 58°; C5-C6-C8-C9 -72° | 0.003
3: C1-C2-O4-C5 -176°; C2-O4-C5-C6 113°; O4-C5-C6-Cl7 177°; C5-C6-C8-C9 125° | 0.019
4: C1-C2-O4-C5 -179°; C2-O4-C5-C6 172°; O4-C5-C6-Cl7 175°; C5-C6-C8-C9 -62° | 0.037
5: C1-C2-O4-C5 179°; C2-O4-C5-C6 -170°; O4-C5-C6-Cl7 64°; C5-C6-C8-C9 112° | 0.048